Heats of reaction (calculated, isolated molecules, 298.15 K, ±0.7 kcal/mol)

| reaction | type | reaction enthalpy (kcal/mol) |
| --- | --- | --- |
| CCc1ccccc1Br + nitric acid (O[N+](=O)[O-]) → CCc1c(Br)cccc1[N+](=O)[O-] + water (O) | nitration of the aromatic ring with nitric acid | -26.5 |
| CCc1ccccc1Br + nitric acid (O[N+](=O)[O-]) → CCc1ccc([N+](=O)[O-])cc1Br + water (O) | nitration of the aromatic ring with nitric acid | -29.7 |
| CCc1ccccc1Br + chlorine (ClCl) → CCc1cccc(Cl)c1Br + hydrogen chloride (Cl) | chlorination of the aromatic ring | -27.1 |
| CCc1ccccc1Br + chlorine (ClCl) → ClCCc1ccccc1Br + hydrogen chloride (Cl) | chlorination of a saturated carbon | -28.7 |
| CCc1ccccc1C + nitric acid (O[N+](=O)[O-]) → CCc1cc([N+](=O)[O-])ccc1C + water (O) | nitration of the aromatic ring with nitric acid | -31.6 |
| CCc1ccccc1C + chlorine (ClCl) → Cc1ccccc1CCCl + hydrogen chloride (Cl) | chlorination of a saturated carbon | -29.1 |
| CCc1ccccc1C + nitric acid (O[N+](=O)[O-]) → CCc1c(C)cccc1[N+](=O)[O-] + water (O) | nitration of the aromatic ring with nitric acid | -28.4 |
| CCc1ccccc1C + chlorine (ClCl) → CCc1ccccc1CCl + hydrogen chloride (Cl) | chlorination of a saturated carbon | -27.6 |
| CCc1ccccc1C#N + chlorine (ClCl) → N#Cc1ccccc1CCCl + hydrogen chloride (Cl) | chlorination of a saturated carbon | -28.5 |
| CCc1ccccc1C#N + nitric acid (O[N+](=O)[O-]) → CCc1ccc([N+](=O)[O-])cc1C#N + water (O) | nitration of the aromatic ring with nitric acid | -28.5 |
| CCc1ccccc1C#N + chlorine (ClCl) → CCc1cc(Cl)ccc1C#N + hydrogen chloride (Cl) | chlorination of the aromatic ring | -28.9 |
| CCc1ccccc1C#N + methane (C) → hydrogen cyanide (C#N) + CCc1ccccc1C | exchange of groups with methane | 10.7 |
| CCc1ccccc1C(=O)OC + chlorine (ClCl) → COC(=O)c1ccccc1CCCl + hydrogen chloride (Cl) | chlorination of a saturated carbon | -29.5 |
| CCc1ccccc1C(=O)OC + chlorine (ClCl) → CCc1cc(Cl)ccc1C(=O)OC + hydrogen chloride (Cl) | chlorination of the aromatic ring | -29.6 |
| CCc1ccccc1C(=O)OC + methane (C) → CCc1ccccc1C + methyl formate (COC=O) | exchange of groups with methane | 8.4 |
| CCc1ccccc1C(=O)OC + chlorine (ClCl) → CCc1c(Cl)cccc1C(=O)OC + hydrogen chloride (Cl) | chlorination of the aromatic ring | -28.8 |
| CCc1ccccc1C(F)(F)F + methane (C) → CCc1ccccc1C + fluoroform (FC(F)F) | exchange of groups with methane | 5.1 |
| CCc1ccccc1C(F)(F)F + chlorine (ClCl) → FC(F)(F)c1ccccc1CCCl + hydrogen chloride (Cl) | chlorination of a saturated carbon | -28.3 |
| CCc1ccccc1C(F)(F)F + methane (C) → ethane (CC) + Cc1ccccc1C(F)(F)F | exchange of groups with methane | 2.2 |
| CCc1ccccc1C(F)(F)F + chlorine (ClCl) → CC(Cl)c1ccccc1C(F)(F)F + hydrogen chloride (Cl) | chlorination of a saturated carbon | -29.0 |
| CCc1ccccc1C(N)=O + chlorine (ClCl) → CCc1cc(Cl)ccc1C(N)=O + hydrogen chloride (Cl) | chlorination of the aromatic ring | -29.5 |
| CCc1ccccc1C(N)=O + methane (C) → ethane (CC) + Cc1ccccc1C(N)=O | exchange of groups with methane | 2.7 |
| CCc1ccccc1C(N)=O + nitric acid (O[N+](=O)[O-]) → CCc1ccc([N+](=O)[O-])cc1C(N)=O + water (O) | nitration of the aromatic ring with nitric acid | -30.5 |
| CCc1ccccc1C(N)=O + chlorine (ClCl) → CC(Cl)c1ccccc1C(N)=O + hydrogen chloride (Cl) | chlorination of a saturated carbon | -30.3 |